## Enthalpies of homolysis of CC=NCB(O)O, computed (isolated molecules, 298.15 K, ±0.019 eV)

bond	radicals formed	enthalpy of homolysis (eV)
C-N	CC=[N] + [CH2]B(O)O	3.131
C-H	CC=N[CH]B(O)O + [H] (hydrogen atom)	3.657
C-H	[CH2]C=NCB(O)O + [H] (hydrogen atom)	3.931
C-C	[CH3] (methyl radical) + [CH]=NCB(O)O	3.940
C-B	[CH2]N=CC + O[B]O	4.060
C-H	C[C]=NCB(O)O + [H] (hydrogen atom)	4.232
O-H	CC=NCB([O])O + [H] (hydrogen atom)	5.006
B-O	CC=NC[B]O + [OH] (hydroxyl radical)	6.535